# Geometry (calculated, gas phase, Å, at the energy minimum)

## C[Si](C)(C)[C@@H]1SCS[C@@H]2SCCC[C@H]21, C10H20S3Si

34
C10H20S3Si
C -3.1818 1.4807 -0.8604
Si -1.4182 0.9007 -1.0649
C -0.3172 2.4003 -1.2376
C -1.3907 -0.1696 -2.6014
C -0.8733 -0.1130 0.4722
S -1.8607 0.5575 1.8363
C -1.3330 -0.5126 3.1763
S 0.4210 -0.4014 3.5374
C 1.0433 -0.9861 1.9396
S 2.8319 -1.0449 2.2441
C 3.3712 -1.6211 0.6243
C 2.8677 -0.7108 -0.4780
C 1.3461 -0.6730 -0.5314
C 0.6528 -0.1278 0.7263
H -3.8625 0.6475 -0.6842
H -3.4924 1.9819 -1.7799
H -3.2976 2.1848 -0.0374
H -0.3565 3.0022 -0.3280
H -0.6668 3.0237 -2.0626
H 0.7263 2.1508 -1.4284
H -1.9710 -1.0794 -2.4364
H -0.3937 -0.4645 -2.9232
H -1.8613 0.3702 -3.4255
H -1.2049 -1.1474 0.3096
H -1.8610 -0.1867 4.0708
H -1.6077 -1.5461 2.9621
H 0.6839 -2.0102 1.7890
H 4.4594 -1.6352 0.6716
H 3.0271 -2.6458 0.4704
H 3.2467 -1.0642 -1.4402
H 3.2593 0.2958 -0.3192
H 1.0529 -0.0661 -1.3860
H 0.9679 -1.6832 -0.7279
H 0.9929 0.8931 0.9225

Rotational constants (GHz): 0.619, 0.351, 0.247

## C[Si](C)(C)[C@@H]1SCS[C@H]2SCCC[C@@H]21, C10H20S3Si

34
C10H20S3Si
C 2.6941 -1.8812 -1.4909
Si 1.9103 -0.5906 -0.3952
C 2.3332 -0.9704 1.3869
C 2.5346 1.0940 -0.9068
C 0.0329 -0.7569 -0.6038
S -0.4326 -0.2565 -2.2808
C -1.9484 -1.2481 -2.4807
S -2.8163 -1.6139 -0.9264
C -2.3557 -0.1037 -0.0466
S -3.5355 0.1771 1.2926
C -2.8646 1.7884 1.7736
C -1.3781 1.7409 2.0915
C -0.5218 1.2624 0.9202
C -0.9042 -0.1433 0.4564
H 2.4701 -1.6924 -2.5409
H 3.7788 -1.8750 -1.3696
H 2.3377 -2.8826 -1.2448
H 3.4155 -0.9698 1.5269
H 1.9671 -1.9617 1.6607
H 1.9076 -0.2537 2.0890
H 2.2604 1.3029 -1.9424
H 3.6239 1.1223 -0.8416
H 2.1406 1.8991 -0.2879
H -0.1162 -1.8418 -0.5790
H -2.5947 -0.6864 -3.1525
H -1.7154 -2.2125 -2.9277
H -2.4698 0.7200 -0.7545
H -3.0647 2.4974 0.9677
H -3.4418 2.0987 2.6436
H -1.2210 1.0767 2.9443
H -1.0536 2.7397 2.3932
H 0.5236 1.2817 1.2282
H -0.6142 1.9531 0.0753
H -0.8820 -0.8139 1.3222

Rotational constants (GHz): 0.628, 0.344, 0.263